# Bonds broken and formed, computed (gas phase, 298.15 K, bond dissociation enthalpies in kcal/mol, from a machine-learned potential, ±0.6 kcal/mol)

CS(=O)(=O)COCCc1ccccc1 + CCl → C + CS(=O)(=O)COC(Cl)Cc1ccccc1
Broken: H-C in CS(=O)(=O)COCCc1ccccc1 97.4, C-Cl in CCl 83.6
Formed: H-C in C 104.7, C-Cl in CS(=O)(=O)COC(Cl)Cc1ccccc1 83.1
ΔH = 181.0 - 187.8 = -6.8 kcal/mol